Calculated tautomers (isolated molecules, 298.15 K, ±1.9 kJ/mol):

tautomer A: tautomer B | ΔH (A to B) (kJ/mol) | ΔG (A to B) (kJ/mol) | B at equilibrium (%)
NC(F)C(=O)NC[N+](=O)[O-]: NC(F)=C(O)NC=[N+]([O-])O | 150.3 | 147.7 | <1
NC(F)C(=O)NC[N+](=O)[O-]: NC(F)=C(O)NC[N+](=O)[O-] | 117.4 | 116.0 | <1
NC(F)C(=O)NC[N+](=O)[O-]: N=C(F)C(O)NC=[N+]([O-])O | 117.3 | 117.7 | <1
NC(F)C(=O)NC[N+](=O)[O-]: NC(F)C(=O)NC=[N+]([O-])O | 55.1 | 54.0 | <1
NC(F)C(=O)NCc1ccc(C(F)(F)F)cc1: NC(F)=C(O)NCc1ccc(C(F)(F)F)cc1 | 127.4 | 125.7 | <1
NC(F)C(=O)NCc1ccc(C(F)(F)F)cc1: NC(F)C(O)=NCc1ccc(C(F)(F)F)cc1 | 60.3 | 60.4 | <1
NC(F)C(=O)NCc1ccc(C(F)(F)F)cc1: N=C(F)C(O)NCc1ccc(C(F)(F)F)cc1 | 80.3 | 82.9 | <1
NC(N)C(=O)NCC(=O)O: N=C(N)C(O)NC=C(O)O | 128.2 | 130.9 | <1
NC(N)C(=O)NCC(=O)O: NC(N)=C(O)NCC(=O)O | 100.4 | 98.4 | <1
NC(N)C(=O)NCC(=O)O: NC(N)=C(O)NC=C(O)O | 197.4 | 195.9 | <1
NC(N)C(=O)NCC(=O)O: NC(N)C(=O)NC=C(O)O | 76.4 | 77.1 | <1